Conformers, calculated (gas phase, atoms numbered as in the SMILES, hydrogens last, ±0.1 kcal/mol)

**CCc1ncccc1C(N)=O**

conformer: shape | energy above the lowest (kcal/mol)
1: C1-C2-C3-N4 83°; C7-C8-C9-N10 40°; C8-C9-N10-H20 22° | 0.00
2: C1-C2-C3-N4 -103°; C7-C8-C9-N10 41°; C8-C9-N10-H20 175° | 0.50
3: C1-C2-C3-N4 -11°; C7-C8-C9-N10 39°; C8-C9-N10-H20 174° | 1.06
4: C1-C2-C3-N4 28°; C7-C8-C9-N10 143°; C8-C9-N10-H20 -172° | 1.55
5: C1-C2-C3-N4 100°; C7-C8-C9-N10 127°; C8-C9-N10-H20 -15° | 1.56

**c1ccc(CCC[C@@H]2CCC[C@@H](NC3CCCCC3)C2)nc1**

1: C3-C4-C5-C6 80°; C4-C5-C6-C7 70°; C5-C6-C7-C8 -127°; C6-C7-C8-C9 -163°; C11-C12-N13-C14 178°; C7 on C8 equatorial; N13 on C12 axial; N13 on C14 equatorial | 0.00
2: C3-C4-C5-C6 68°; C4-C5-C6-C7 66°; C5-C6-C7-C8 -78°; C6-C7-C8-C9 -68°; C11-C12-N13-C14 -70°; C7 on C8 equatorial; N13 on C12 axial; N13 on C14 equatorial | 0.05
3: C3-C4-C5-C6 102°; C4-C5-C6-C7 179°; C5-C6-C7-C8 -59°; C6-C7-C8-C9 -55°; C11-C12-N13-C14 -132°; C7 on C8 equatorial; N13 on C12 axial; N13 on C14 equatorial | 0.81
4: C3-C4-C5-C6 -106°; C4-C5-C6-C7 -177°; C5-C6-C7-C8 62°; C6-C7-C8-C9 -104°; C11-C12-N13-C14 172°; C7 on C8 equatorial; N13 on C12 axial; N13 on C14 equatorial | 2.08
5: C3-C4-C5-C6 116°; C4-C5-C6-C7 -65°; C5-C6-C7-C8 -94°; C6-C7-C8-C9 56°; C11-C12-N13-C14 -134°; C7 on C8 equatorial; N13 on C12 axial; N13 on C14 equatorial | 4.34

**c1ccc(CCC[C@@H]2CCC[C@H](NC3CCCCC3)C2)nc1**

1: C3-C4-C5-C6 -75°; C4-C5-C6-C7 -56°; C5-C6-C7-C8 -57°; C6-C7-C8-C9 -61°; C11-C12-N13-C14 163°; C7 on C8 equatorial; N13 on C12 equatorial; N13 on C14 equatorial | 0.00
2: C3-C4-C5-C6 115°; C4-C5-C6-C7 -64°; C5-C6-C7-C8 -178°; C6-C7-C8-C9 -63°; C11-C12-N13-C14 174°; C7 on C8 equatorial; N13 on C12 equatorial; N13 on C14 equatorial | 0.05
3: C3-C4-C5-C6 -103°; C4-C5-C6-C7 -179°; C5-C6-C7-C8 -176°; C6-C7-C8-C9 -65°; C11-C12-N13-C14 -177°; C7 on C8 equatorial; N13 on C12 equatorial; N13 on C14 equatorial | 0.12
4: C3-C4-C5-C6 120°; C4-C5-C6-C7 -61°; C5-C6-C7-C8 180°; C6-C7-C8-C9 -167°; C11-C12-N13-C14 67°; C7 on C8 equatorial; N13 on C12 equatorial; N13 on C14 equatorial | 0.14
5: C3-C4-C5-C6 113°; C4-C5-C6-C7 -62°; C5-C6-C7-C8 -171°; C6-C7-C8-C9 -61°; C11-C12-N13-C14 69°; C7 on C8 equatorial; N13 on C12 equatorial; N13 on C14 equatorial | 0.77